Bonds broken and formed, calculated (isolated molecules, 298.15 K, bond dissociation enthalpies in kJ/mol, machine-learned potential, ±2 kJ/mol):

COC(CCC(C)=O)=NCCC(=O)O + C → CC(C)=O + CCC(=NCCC(=O)O)OC; broken C-C in COC(CCC(C)=O)=NCCC(=O)O 360, C-H in C 438; formed C-C in CC(C)=O 352, C-H in CCC(=NCCC(=O)O)OC 427; ΔH 798 - 779 = 19 kJ/mol

COC(=N)C[Si](C)(C)C + F → CF + C[Si](C)(C)CC(=N)O; broken C-O in COC(=N)C[Si](C)(C)C 322, F-H in F 570; formed C-F in CF 461, O-H in C[Si](C)(C)CC(=N)O 416; ΔH 892 - 877 = 15 kJ/mol

CCSC + N → CCN + CS; broken C-S in CCSC 302, N-H in N 449; formed C-N in CCN 356, S-H in CS 360; ΔH 751 - 716 = 35 kJ/mol

COC(=O)C1CC(C2CC2)OC1=O + ClCl → COC(=O)C1C(=O)OC(C2CC2)C1Cl + Cl; broken C-H in COC(=O)C1CC(C2CC2)OC1=O 421, Cl-Cl in ClCl 242; formed C-Cl in COC(=O)C1C(=O)OC(C2CC2)C1Cl 350, H-Cl in Cl 431; ΔH 663 - 781 = -118 kJ/mol

O=C1CCCN1CO + OO → O=C1CC(O)CN1CO + O; broken C-H in O=C1CCCN1CO 412, O-O in OO 210; formed C-O in O=C1CC(O)CN1CO 393, H-O in O 496; ΔH 622 - 889 = -267 kJ/mol